**Computed conformers of CC[C@@H]1CN1C(=O)OC (gas phase, atoms numbered as in the SMILES, hydrogens last, machine-learned potential, ±0.4 kJ/mol)**

conformer: shape, energy above the lowest (kJ/mol)
1: C1-C2-C3-C4 148°; C4-N5-C6-O7 -42°; N5-C6-O8-C9 176°, 0.0
2: C1-C2-C3-C4 -88°; C4-N5-C6-O7 -44°; N5-C6-O8-C9 176°, 2.1
3: C1-C2-C3-C4 28°; C4-N5-C6-O7 -42°; N5-C6-O8-C9 176°, 3.6
4: C1-C2-C3-C4 -91°; C4-N5-C6-O7 39°; N5-C6-O8-C9 -177°, 3.7
5: C1-C2-C3-C4 155°; C4-N5-C6-O7 0°; N5-C6-O8-C9 5°, 25.9